**Binding of pairs of molecules (calculated, isolated molecules, best geometry found, against the relaxed molecules far apart, from a machine-learned potential, ±0.4 kJ/mol)**

| pair | energy gained on contact (kJ/mol) | closest contact |
| --- | --- | --- |
| O=C[O-] with COC | 38.4 | O···H 2.27 Å |
| NC=O with CN | 38.4 | H···N 2.00 Å |
| C=C(O)CN with C1CCOC1 | 31.9 | H···O 2.04 Å |
| COC with C1CO1 | 15.8 | H···O 2.41 Å |